Electron affinities of radicals (computed, gas phase, 298.15 K, ±2 kJ/mol):

radical: anion; electron affinity (kJ/mol)
[O]P(=O)(O)OP(=O)(O)OCC1CCC1: O=P([O-])(O)OP(=O)(O)OCC1CCC1; 508.2
[O]P(=O)(OCC1CCC1)OP(=O)(O)O: O=P(O)(O)OP(=O)([O-])OCC1CCC1; 519.2